**Computed bonds broken and formed (isolated molecules, 298.15 K, bond dissociation enthalpies in kcal/mol, machine-learned potential, ±0.6 kcal/mol)**

C=Cc1ccc2c(F)c[nH]c2c1 + CCl (chloromethane) -> CF (fluoromethane) + C=Cc1ccc2c(Cl)c[nH]c2c1: ΔH -1.2 kcal/mol
  broken: F-C in C=Cc1ccc2c(F)c[nH]c2c1 127.5, C-Cl in CCl (chloromethane) 83.6
  formed: F-C in CF (fluoromethane) 110.3, C-Cl in C=Cc1ccc2c(Cl)c[nH]c2c1 102.0